**Reaction enthalpies from bond strengths, calculated (gas phase, 298.15 K, bond dissociation enthalpies in kJ/mol, machine-learned potential, ±3 kJ/mol)**

CC(C)CNS(=O)(=O)c1cccc(Cl)c1 + S -> O=S(=O)(NCS)c1cccc(Cl)c1 + CCC; broken C-C in CC(C)CNS(=O)(=O)c1cccc(Cl)c1 352, S-H in S 380; formed C-S in O=S(=O)(NCS)c1cccc(Cl)c1 290, C-H in CCC 412; ΔH 732 - 702 = 30 kJ/mol

CC(C)CNS(=O)(=O)c1cccc(F)c1 + OO -> CC(O)CNS(=O)(=O)c1cccc(F)c1 + CO; broken C-C in CC(C)CNS(=O)(=O)c1cccc(F)c1 373, O-O in OO 210; formed C-O in CC(O)CNS(=O)(=O)c1cccc(F)c1 407, C-O in CO 384; ΔH 583 - 791 = -208 kJ/mol